## Computed conformers (isolated molecules, atoms numbered as in the SMILES, hydrogens last, ±0.4 kJ/mol)

### CC(=O)C/C=C\OCc1ccc(C)cc1

| conformer | shape | ΔE (kJ/mol) |
| --- | --- | --- |
| 1 | C1-C2-C4-C5 -76°; C2-C4-C5-C6 116°; C5-C6-O7-C8 -143°; C6-O7-C8-C9 76°; O7-C8-C9-C10 -96° | 0.00 |
| 2 | C1-C2-C4-C5 36°; C2-C4-C5-C6 82°; C5-C6-O7-C8 -139°; C6-O7-C8-C9 71°; O7-C8-C9-C10 66° | 1.38 |
| 3 | C1-C2-C4-C5 74°; C2-C4-C5-C6 -102°; C5-C6-O7-C8 173°; C6-O7-C8-C9 -68°; O7-C8-C9-C10 119° | 1.54 |
| 4 | C1-C2-C4-C5 -77°; C2-C4-C5-C6 101°; C5-C6-O7-C8 169°; C6-O7-C8-C9 -67°; O7-C8-C9-C10 141° | 2.73 |
| 5 | C1-C2-C4-C5 -74°; C2-C4-C5-C6 -100°; C5-C6-O7-C8 157°; C6-O7-C8-C9 -69°; O7-C8-C9-C10 -35° | 3.84 |

### CC(=O)C/C=C\OCc1ccc(N)cc1

| conformer | shape | ΔE (kJ/mol) |
| --- | --- | --- |
| 1 | C1-C2-C4-C5 77°; C2-C4-C5-C6 -103°; C5-C6-O7-C8 167°; C6-O7-C8-C9 -71°; O7-C8-C9-C10 -68° | 0.00 |
| 2 | C1-C2-C4-C5 -34°; C2-C4-C5-C6 -83°; C5-C6-O7-C8 138°; C6-O7-C8-C9 -71°; O7-C8-C9-C10 -68° | 0.19 |
| 3 | C1-C2-C4-C5 -162°; C2-C4-C5-C6 122°; C5-C6-O7-C8 -116°; C6-O7-C8-C9 79°; O7-C8-C9-C10 -87° | 0.26 |
| 4 | C1-C2-C4-C5 -74°; C2-C4-C5-C6 102°; C5-C6-O7-C8 -172°; C6-O7-C8-C9 69°; O7-C8-C9-C10 -118° | 0.60 |
| 5 | C1-C2-C4-C5 -57°; C2-C4-C5-C6 -102°; C5-C6-O7-C8 147°; C6-O7-C8-C9 -66°; O7-C8-C9-C10 -42° | 3.08 |